Computed vibrations (isolated molecules, harmonic):

**O=S(=O)(c1ccccc1)[C@H]1Cc2ccccc21, C14H12O2S**

Frequencies (harmonic, cm-1): 29, 40, 74, 92, 108, 184, 224, 244, 272, 305, 323, 396, 408, 411, 422, 479, 501, 535, 563, 595, 622, 650, 692, 703, 718, 742, 767, 783, 816, 864, 886, 901, 951, 958, 961, 998, 1000, 1003, 1014, 1016, 1017, 1046, 1098, 1102, 1109, 1115, 1147, 1164, 1171, 1176, 1186, 1196, 1220, 1229, 1257, 1308, 1327, 1344, 1366, 1370, 1473, 1480, 1495, 1496, 1515, 1631, 1636, 1643, 1650, 3078, 3088, 3134, 3180, 3187, 3192, 3198, 3202, 3205, 3208, 3212, 3219
Zero-point energy: 6.157 eV
Entropy at 298.15 K (vibrations below 60 cm^-1 counted as 60): 487.7 J/(mol K)
Rotational constants (GHz): 0.599, 0.439, 0.340

**O=C(CB(O)O)[C@H](O)B(O)O, C3H8B2O6**

Frequencies (harmonic, cm-1): 25, 46, 64, 99, 173, 181, 260, 289, 319, 371, 394, 434, 472, 488, 517, 532, 584, 611, 626, 716, 727, 748, 786, 842, 892, 940, 1020, 1034, 1057, 1078, 1100, 1115, 1152, 1199, 1275, 1313, 1372, 1390, 1402, 1448, 1464, 1480, 1719, 3001, 3026, 3135, 3690, 3731, 3765, 3854, 3856
Zero-point energy: 3.832 eV
Entropy at 298.15 K (vibrations below 60 cm^-1 counted as 60): 446.5 J/(mol K)
Rotational constants (GHz): 1.630, 0.690, 0.552

**O=CC(C=O)CC1CCC1, C8H12O2**

Frequencies (harmonic, cm-1): 31, 66, 73, 103, 117, 168, 213, 292, 350, 366, 413, 544, 612, 693, 782, 797, 832, 868, 896, 912, 939, 962, 986, 1012, 1039, 1095, 1134, 1144, 1172, 1204, 1221, 1247, 1258, 1261, 1269, 1278, 1298, 1316, 1364, 1404, 1406, 1421, 1483, 1488, 1493, 1519, 1757, 1790, 2924, 2954, 3026, 3034, 3040, 3049, 3057, 3071, 3087, 3113, 3118, 3135
Zero-point energy: 5.064 eV
Entropy at 298.15 K (vibrations below 60 cm^-1 counted as 60): 430.6 J/(mol K)
Rotational constants (GHz): 2.097, 0.749, 0.616

**NCc1cnc(O)nc1, C5H7N3O**

Frequencies (harmonic, cm-1): 44, 110, 204, 248, 333, 409, 420, 470, 517, 553, 595, 668, 774, 819, 852, 894, 965, 1002, 1006, 1052, 1078, 1173, 1191, 1238, 1266, 1311, 1360, 1378, 1420, 1454, 1500, 1521, 1629, 1651, 1662, 2994, 3064, 3160, 3189, 3503, 3593, 3803
Zero-point energy: 3.476 eV
Entropy at 298.15 K (vibrations below 60 cm^-1 counted as 60): 367.8 J/(mol K)
Rotational constants (GHz): 4.869, 1.011, 0.872